## Bond dissociation enthalpies, calculated (gas phase, 298.15 K, some bonds left out, from a machine-learned potential, ±0.5 kcal/mol)

### O=[N+]([O-])c1ccc(N2CC2OC(F)(F)F)cc1

{"bond": "C-F", "radicals_formed": "O=[N+]([O-])c1ccc(N2CC2O[C](F)F)cc1 + fluorine atom ([F])", "bond_dissociation_enthalpy_kcal_per_mol": 128.0}
{"bond": "C-H", "radicals_formed": "O=[N+]([O-])c1[c]cc(N2CC2OC(F)(F)F)cc1 + hydrogen atom ([H])", "bond_dissociation_enthalpy_kcal_per_mol": 115.6}
{"bond": "C-H", "radicals_formed": "O=[N+]([O-])c1c[c]c(N2CC2OC(F)(F)F)cc1 + hydrogen atom ([H])", "bond_dissociation_enthalpy_kcal_per_mol": 114.5}
{"bond": "C-H", "radicals_formed": "O=[N+]([O-])c1ccc(N2C[C]2OC(F)(F)F)cc1 + hydrogen atom ([H])", "bond_dissociation_enthalpy_kcal_per_mol": 106.0}
{"bond": "C-H", "radicals_formed": "O=[N+]([O-])c1ccc(N2[CH]C2OC(F)(F)F)cc1 + hydrogen atom ([H])", "bond_dissociation_enthalpy_kcal_per_mol": 104.9}
{"bond": "C-O", "radicals_formed": "O=[N+]([O-])c1ccc(N2[CH]C2)cc1 + [O]C(F)(F)F", "bond_dissociation_enthalpy_kcal_per_mol": 104.8}
{"bond": "C-N", "radicals_formed": "O=[N+]([O-])c1cc[c]cc1 + FC(F)(F)OC1C[N]1", "bond_dissociation_enthalpy_kcal_per_mol": 99.7}

### O=C([SiH3])C=CCO

{"bond": "C-H", "radicals_formed": "O=C([SiH3])[C]=CCO + hydrogen atom ([H])", "bond_dissociation_enthalpy_kcal_per_mol": 109.5}
{"bond": "C-H", "radicals_formed": "O=C([SiH3])C=[C]CO + hydrogen atom ([H])", "bond_dissociation_enthalpy_kcal_per_mol": 107.3}
{"bond": "O-H", "radicals_formed": "[O]CC=CC(=O)[SiH3] + hydrogen atom ([H])", "bond_dissociation_enthalpy_kcal_per_mol": 105.8}
{"bond": "C-C", "radicals_formed": "[CH]=CC(=O)[SiH3] + [CH2]O", "bond_dissociation_enthalpy_kcal_per_mol": 97.5}
{"bond": "Si-H", "radicals_formed": "O=C([SiH2])C=CCO + hydrogen atom ([H])", "bond_dissociation_enthalpy_kcal_per_mol": 89.2}
{"bond": "C-C", "radicals_formed": "O=[C][SiH3] + [CH]=CCO", "bond_dissociation_enthalpy_kcal_per_mol": 88.3}
{"bond": "C-O", "radicals_formed": "[CH2]C=CC(=O)[SiH3] + hydroxyl radical ([OH])", "bond_dissociation_enthalpy_kcal_per_mol": 76.3}
{"bond": "C-H", "radicals_formed": "O=C([SiH3])C=C[CH]O + hydrogen atom ([H])", "bond_dissociation_enthalpy_kcal_per_mol": 75.7}
{"bond": "C-Si", "radicals_formed": "O=[C]C=CCO + [SiH3]", "bond_dissociation_enthalpy_kcal_per_mol": 70.8}

### OCc1ccc(C2CC2)o1

{"bond": "C-C", "radicals_formed": "OCc1cc[c]o1 + [CH]1CC1", "bond_dissociation_enthalpy_kcal_per_mol": 121.3}
{"bond": "C-H", "radicals_formed": "OCc1c[c]c(C2CC2)o1 + hydrogen atom ([H])", "bond_dissociation_enthalpy_kcal_per_mol": 119.7}
{"bond": "C-H", "radicals_formed": "OCc1[c]cc(C2CC2)o1 + hydrogen atom ([H])", "bond_dissociation_enthalpy_kcal_per_mol": 119.4}
{"bond": "C-H", "radicals_formed": "OCc1ccc(C2[CH]C2)o1 + hydrogen atom ([H])", "bond_dissociation_enthalpy_kcal_per_mol": 108.9}
{"bond": "C-C", "radicals_formed": "[CH2]O + [c]1ccc(C2CC2)o1", "bond_dissociation_enthalpy_kcal_per_mol": 107.5}
{"bond": "O-H", "radicals_formed": "[O]Cc1ccc(C2CC2)o1 + hydrogen atom ([H])", "bond_dissociation_enthalpy_kcal_per_mol": 106.5}
{"bond": "C-H", "radicals_formed": "OCc1ccc([C]2CC2)o1 + hydrogen atom ([H])", "bond_dissociation_enthalpy_kcal_per_mol": 95.5}
{"bond": "C-H", "radicals_formed": "O[CH]c1ccc(C2CC2)o1 + hydrogen atom ([H])", "bond_dissociation_enthalpy_kcal_per_mol": 80.3}
{"bond": "C-O", "radicals_formed": "hydroxyl radical ([OH]) + [CH2]c1ccc(C2CC2)o1", "bond_dissociation_enthalpy_kcal_per_mol": 77.2}